Calculated tautomers (isolated molecules, 298.15 K, machine-learned potential, ±3 kJ/mol):

tautomer A: tautomer B, ΔH (A to B) (kJ/mol), ΔG (A to B) (kJ/mol), B at equilibrium (%)
CN(Cc1ccco1)C(O)=Cc1ccc(Cl)cc1: CN(Cc1ccco1)C(=O)Cc1ccc(Cl)cc1, -84, -84, >99